**Calculated conformers of C=C/C=C(\C(=O)OC(C)=O)c1ccncc1 (gas phase, atoms numbered as in the SMILES, hydrogens last, machine-learned potential, ±0.1 kcal/mol)**

{"conformer": "1", "shape": "C1-C2-C3-C4 -179°; C3-C4-C5-O6 30°; C4-C5-O7-C8 52°; C5-O7-C8-C9 -168°; C3-C4-C11-C12 -137°", "relative_energy_kcal_per_mol": 0.00}
{"conformer": "2", "shape": "C1-C2-C3-C4 180°; C3-C4-C5-O6 33°; C4-C5-O7-C8 -136°; C5-O7-C8-C9 -162°; C3-C4-C11-C12 40°", "relative_energy_kcal_per_mol": 0.55}
{"conformer": "3", "shape": "C1-C2-C3-C4 180°; C3-C4-C5-O6 -26°; C4-C5-O7-C8 176°; C5-O7-C8-C9 86°; C3-C4-C11-C12 -39°", "relative_energy_kcal_per_mol": 1.43}
{"conformer": "4", "shape": "C1-C2-C3-C4 177°; C3-C4-C5-O6 137°; C4-C5-O7-C8 -62°; C5-O7-C8-C9 170°; C3-C4-C11-C12 144°", "relative_energy_kcal_per_mol": 1.45}
{"conformer": "5", "shape": "C1-C2-C3-C4 178°; C3-C4-C5-O6 121°; C4-C5-O7-C8 -45°; C5-O7-C8-C9 167°; C3-C4-C11-C12 40°", "relative_energy_kcal_per_mol": 1.82}